Reaction thermochemistry, computed (gas phase, 298.15 K, from a machine-learned potential, ±0.6 kcal/mol)

reaction: type; ΔH (kcal/mol); ΔG (kcal/mol)
- CN(C)C=CP(C)C + ClCl = CN(C=CP(C)C)CCl + Cl: chlorination of a saturated carbon; -32.9; -32.2
- CN(C)C=CP(C)C + C=CC=C = CN(C)C1CC=CCC1P(C)C: Diels-Alder reaction with 1,3-butadiene; -29.8; -13.8
- CN(C)C=CP(C)C + ClCl = CN(C)C=CP(C)CCl + Cl: chlorination of a saturated carbon; -28.1; -27.5
- CN(C)C=CP(C)C + Cl = CN(C)C(Cl)CP(C)C: addition of hydrogen chloride to the C=C bond; -13.7; -2.2
- CN(C)C=CS(C)=O + ClCl = CN(C)C=CS(=O)CCl + Cl: chlorination of a saturated carbon; -25.8; -25.3
- CN(C)C=CS(C)=O + Cl = CN(C)C(Cl)CS(C)=O: addition of hydrogen chloride to the C=C bond; -13.7; -3.0
- CN(C)C=CS(C)=O + O = CN(C)CC(O)S(C)=O: addition of water to the C=C bond; -6.8; 5.5
- CN(C)C=CS(C)=O + BrBr = CN(C)C(Br)C(Br)S(C)=O: addition of bromine to the C=C bond; -24.0; -12.2
- CN(C)C=C[N+](=O)[O-] + 3 [H][H] = CN(C)C=CN + 2 O: reduction of the nitro group with hydrogen; -101.5; -97.8
- CN(C)C=C[N+](=O)[O-] + [H][H] = CN(C)CC[N+](=O)[O-]: hydrogenation of the C=C bond; -20.7; -11.7
- CN(C)C=C[N+](=O)[O-] + O = CN(C)CC(O)[N+](=O)[O-]: addition of water to the C=C bond; -6.1; 5.9
- CN(C)C=C[N+](=O)[O-] + Br = CN(C)C(Br)C[N+](=O)[O-]: addition of hydrogen bromide to the C=C bond; -14.0; -3.0
- CN(C=CF)CC(F)F + O = CN(CC(F)F)C(O)CF: addition of water to the C=C bond; -13.0; -1.5
- CN(C=CF)CC(F)F + Br = CN(CC(F)F)CC(F)Br: addition of hydrogen bromide to the C=C bond; -14.4; -3.2
- CN(C=CF)CC(F)F + O = CN(CC(O)F)CC(F)F: addition of water to the C=C bond; -18.7; -6.7
- CN(C=CF)CC(F)F + [H][H] = CN(CCF)CC(F)F: hydrogenation of the C=C bond; -25.9; -16.8
- CN(C=CN)CBr + Cl = CN(CBr)CC(N)Cl: addition of hydrogen chloride to the C=C bond; -13.4; -2.3
- CN(C=CN)CBr + Cl = CN(CBr)C(Cl)CN: addition of hydrogen chloride to the C=C bond; -8.9; 2.3
- CN(C=CN)CBr + ClCl = CN(C=CN)C(Cl)Br + Cl: chlorination of a saturated carbon; -23.0; -22.4
- CN(C=CN)CBr + O = CN(CBr)CC(N)O: addition of water to the C=C bond; -10.4; 1.1
- CN(C=CN)CO + C=CC=C = CN(CO)C1CC=CCC1N: Diels-Alder reaction with 1,3-butadiene; -32.6; -17.4
- CN(C=CN)CO + BrBr = CN(CO)C(Br)C(N)Br: addition of bromine to the C=C bond; -29.7; -17.8
- CN(C=CN)CO + Cl = CN(CO)C(Cl)CN: addition of hydrogen chloride to the C=C bond; -12.8; -2.1
- CN(C=CN)CO + ClCl = NC=CN(CO)CCl + Cl: chlorination of a saturated carbon; -31.0; -30.5
- CN(C=CO)CCCO + Cl = CN(CCCO)CC(O)Cl: addition of hydrogen chloride to the C=C bond; -13.2; -2.2
- CN(C=CO)CCCO + Br = CN(CCCO)C(Br)CO: addition of hydrogen bromide to the C=C bond; -14.0; -4.7
- CN(C=CO)CCCO + ClCl = CN(C=CO)CC(Cl)CO + Cl: chlorination of a saturated carbon; -32.0; -30.9
- CN(C=CO)CCCO + BrBr = CN(CCCO)C(Br)C(O)Br: addition of bromine to the C=C bond; -26.4; -16.4